Computed reaction enthalpies from bond strengths (gas phase, 298.15 K, bond dissociation enthalpies in kcal/mol, from a machine-learned potential, ±0.5 kcal/mol)

CN(C)CC(N)CN + S → CN(C)CC(N)S + CN
Broken: C-C in CN(C)CC(N)CN 74.8, S-H in S 90.9
Formed: C-S in CN(C)CC(N)S 67.6, C-H in CN 92.7
ΔH = 165.7 - 160.3 = 5.4 kcal/mol